Proton affinities (computed, gas phase, 298.15 K, from a machine-learned potential, ±0.02 eV):

**CCCC=CCCO**

{"ion_formed": "CCCC=CCC[OH2+]", "atom": "O", "proton_affinity_ev": 8.470}

**CC(=O)OC1CN(C2CC2)CCO1**

{"ion_formed": "CC(=O)OC1C[NH+](C2CC2)CCO1", "atom": "N", "proton_affinity_ev": 9.894}
{"ion_formed": "CC(=[OH+])OC1CN(C2CC2)CCO1", "atom": "O", "proton_affinity_ev": 8.872}
{"ion_formed": "CC(=O)OC1CN(C2CC2)CC[OH+]1", "atom": "O", "proton_affinity_ev": 8.803}

**CSc1coc(N)n1**

{"ion_formed": "CSc1coc(N)[nH+]1", "atom": "N", "proton_affinity_ev": 9.609}
{"ion_formed": "C[SH+]c1coc(N)n1", "atom": "S", "proton_affinity_ev": 8.754}
{"ion_formed": "CSc1coc([NH3+])n1", "atom": "N", "proton_affinity_ev": 8.401}